Computed conformers (gas phase, atoms numbered as in the SMILES, hydrogens last, ±0.4 kJ/mol)

CS(=O)(=O)c1nnc(OC(=O)c2cc(OC(F)(F)F)cs2)s1:

conformer: shape | relative energy (kJ/mol)
- 1: C1-S2-C5-N6 -38°; N7-C8-O9-C10 179°; C8-O9-C10-O11 -1°; O9-C10-C12-C13 -1°; C13-C14-O15-C16 -178° | 0.0
- 2: C1-S2-C5-N6 44°; N7-C8-O9-C10 -177°; C8-O9-C10-O11 0°; O9-C10-C12-C13 -179°; C13-C14-O15-C16 -178° | 0.4
- 3: C1-S2-C5-N6 -39°; N7-C8-O9-C10 180°; C8-O9-C10-O11 -1°; O9-C10-C12-C13 -179°; C13-C14-O15-C16 -85° | 0.7
- 4: C1-S2-C5-N6 38°; N7-C8-O9-C10 -178°; C8-O9-C10-O11 1°; O9-C10-C12-C13 0°; C13-C14-O15-C16 24° | 2.2

CS(=O)(=O)c1nnc2cc(C(F)(F)S)nnc2c1C(=O)O:

- 1: C1-S2-C5-N6 -49°; C9-C10-C11-F12 -5°; C10-C11-S14-H26 -50°; C17-C18-C19-O20 -90°; C18-C19-O21-H27 -180° | 0.0
- 2: C1-S2-C5-N6 88°; C9-C10-C11-F12 5°; C10-C11-S14-H26 51°; C17-C18-C19-O20 -101°; C18-C19-O21-H27 180° | 0.1
- 3: C1-S2-C5-N6 -47°; C9-C10-C11-F12 6°; C10-C11-S14-H26 51°; C17-C18-C19-O20 -91°; C18-C19-O21-H27 180° | 0.3
- 4: C1-S2-C5-N6 -87°; C9-C10-C11-F12 19°; C10-C11-S14-H26 -164°; C17-C18-C19-O20 100°; C18-C19-O21-H27 180° | 4.6
- 5: C1-S2-C5-N6 -47°; C9-C10-C11-F12 23°; C10-C11-S14-H26 -164°; C17-C18-C19-O20 -92°; C18-C19-O21-H27 -180° | 5.0

CS(=O)(=O)c1nnc2cncc(S(N)(=O)=O)c2n1:

- 1: C1-S2-C5-N6 20°; C11-C12-S13-N14 -128°; C12-S13-N14-H24 -93° | 0.0
- 2: C1-S2-C5-N6 -120°; C11-C12-S13-N14 -127°; C12-S13-N14-H24 -62° | 1.7
- 3: C1-S2-C5-N6 175°; C11-C12-S13-N14 121°; C12-S13-N14-H24 108° | 6.0
- 4: C1-S2-C5-N6 -157°; C11-C12-S13-N14 -119°; C12-S13-N14-H24 120° | 6.6
- 5: C1-S2-C5-N6 -180°; C11-C12-S13-N14 0°; C12-S13-N14-H24 -115° | 9.9

CS(=O)(=O)c1nncc([C@H](F)CO)c1F:

- 1: C1-S2-C5-N6 0°; C8-C9-C10-F11 19°; C9-C10-C12-O13 57°; C10-C12-O13-H23 69° | 0.0
- 2: C1-S2-C5-N6 -2°; C8-C9-C10-F11 15°; C9-C10-C12-O13 -178°; C10-C12-O13-H23 -64° | 0.2
- 3: C1-S2-C5-N6 1°; C8-C9-C10-F11 23°; C9-C10-C12-O13 51°; C10-C12-O13-H23 172° | 4.5
- 4: C1-S2-C5-N6 1°; C8-C9-C10-F11 -128°; C9-C10-C12-O13 -178°; C10-C12-O13-H23 -63° | 7.1
- 5: C1-S2-C5-N6 -4°; C8-C9-C10-F11 32°; C9-C10-C12-O13 -61°; C10-C12-O13-H23 177° | 8.4

CS(=O)(=O)c1nncc(/C=N/O)c1C(=O)O:

- 1: C1-S2-C5-N6 -27°; C8-C9-C10-N11 0°; C10-N11-O12-H22 -179°; C9-C13-C14-O15 54°; C13-C14-O16-H23 -175° | 0.0
- 2: C1-S2-C5-N6 -32°; C8-C9-C10-N11 3°; C10-N11-O12-H22 -180°; C9-C13-C14-O15 -102°; C13-C14-O16-H23 177° | 4.9
- 3: C1-S2-C5-N6 -90°; C8-C9-C10-N11 0°; C10-N11-O12-H22 180°; C9-C13-C14-O15 105°; C13-C14-O16-H23 -178° | 6.4
- 4: C1-S2-C5-N6 -29°; C8-C9-C10-N11 -158°; C10-N11-O12-H22 -180°; C9-C13-C14-O15 69°; C13-C14-O16-H23 -175° | 8.6
- 5: C1-S2-C5-N6 94°; C8-C9-C10-N11 -161°; C10-N11-O12-H22 -178°; C9-C13-C14-O15 -104°; C13-C14-O16-H23 177° | 11.1

CS(=O)(=O)c1nncc(/C=N\O)c1C(=O)O:

- 1: C1-S2-C5-N6 28°; C8-C9-C10-N11 40°; C10-N11-O12-H22 177°; C9-C13-C14-O15 -58°; C13-C14-O16-H23 175° | 0.0
- 2: C1-S2-C5-N6 -1°; C8-C9-C10-N11 -40°; C10-N11-O12-H22 -176°; C9-C13-C14-O15 -40°; C13-C14-O16-H23 14°; hydrogen bond O16-H···O3 1.79 Å | 2.0